## Computed conformers of FC/C=N/CCl (isolated molecules, atoms numbered as in the SMILES, hydrogens last, from a machine-learned potential, ±0.1 kcal/mol)

| conformer | shape | ΔE (kcal/mol) |
| --- | --- | --- |
| 1 | F1-C2-C3-N4 143°; C3-N4-C5-Cl6 -112° | 0.00 |
| 2 | F1-C2-C3-N4 -2°; C3-N4-C5-Cl6 115° | 2.02 |
| 3 | F1-C2-C3-N4 1°; C3-N4-C5-Cl6 179° | 4.30 |

11
FC/C=N/CCl conformer 1, 0.00 kcal/mol
F -2.429 1.328 -0.483
C -1.762 0.119 -0.586
C -0.337 0.312 -0.183
N 0.278 -0.593 0.457
C 1.662 -0.324 0.751
Cl 2.691 -1.443 -0.178
H -2.245 -0.613 0.055
H -1.818 -0.204 -1.627
H 0.132 1.253 -0.490
H 1.975 0.687 0.485
H 1.854 -0.524 1.799

11
FC/C=N/CCl conformer 2, 2.02 kcal/mol
F 2.090 1.407 0.211
C 1.682 0.463 -0.689
C 0.311 -0.051 -0.393
N -0.361 0.330 0.609
C -1.668 -0.257 0.742
Cl -1.725 -1.259 2.213
H 1.696 0.902 -1.690
H 2.390 -0.368 -0.672
H -0.065 -0.790 -1.112
H -2.403 0.530 0.874
H -1.946 -0.906 -0.092

11
FC/C=N/CCl conformer 3, 4.30 kcal/mol
F -2.379 0.398 0.707
C -1.647 -0.743 0.545
C -0.249 -0.461 0.097
N 0.178 0.715 -0.086
C 1.552 0.824 -0.517
Cl 2.000 2.528 -0.749
H -1.622 -1.282 1.495
H -2.144 -1.378 -0.193
H 0.366 -1.357 -0.056
H 2.234 0.425 0.229
H 1.710 0.331 -1.473